**Computed electron affinities of radicals (isolated molecules, 298.15 K, ±0.6 kcal/mol)**

radical: anion; electron affinity (kcal/mol)
CC(C)COC(=O)C=CC([NH])=O: CC(C)COC(=O)C=CC([NH-])=O; 75.8
CC(C)c1cccc(C(=O)[CH]C(N)=O)c1: CC(C)c1cccc(C(=O)[CH-]C(N)=O)c1; 68.2
CC(C)c1cccc(C(=O)CC([NH])=O)c1: CC(C)c1cccc(C(=O)CC([NH-])=O)c1; 74.5
COC1CCC([S])CC1: COC1CCC([S-])CC1; 50.1
N#C[C]1C(CF)CCCC1CCO: N#C[C-]1C(CF)CCCC1CCO; 40.5
N#CC1C(CF)CCCC1CC[O]: N#CC1C(CF)CCCC1CC[O-]; 57.7
C=C[C](C=O)C1CC1: C=C[C-](C=O)C1CC1; 44.2